# Torsional profiles of C#CCc1ccc(C#N)cc1, computed (gas phase, the rest relaxed at each angle, atoms numbered as in the SMILES, hydrogens last, machine-learned potential, ±0.4 kJ/mol)

C2-C3-C4-C5 angle (degrees),relative energy (kJ/mol)
-150,0.7
-120,2.1
-90,2.8
-60,2.1
-30,0.6
0,0.0
30,0.6
60,2.1
90,2.8
120,2.1
150,0.7
180,0.0